Calculated reaction enthalpies from bond strengths (isolated molecules, 298.15 K, bond dissociation enthalpies in kcal/mol, ±0.5 kcal/mol)

COP(=O)(OC)OCCN + Cl → NCCCl + COP(=O)(O)OC
Broken: C-O in COP(=O)(OC)OCCN 93.7, Cl-H in Cl 103.0
Formed: C-Cl in NCCCl 86.0, O-H in COP(=O)(O)OC 113.7
ΔH = 196.7 - 199.7 = -3.0 kcal/mol